**Calculated heats of reaction (gas phase, 298.15 K, machine-learned potential, ±3 kJ/mol)**

| reaction | type | ΔH (kJ/mol) |
| --- | --- | --- |
| COC(=O)C=CCP(C)(C)=O + water, O → COC(=O)CC(O)CP(C)(C)=O | reverse of the loss of water | -58 |
| COC(=O)CC(O)C(Cl)P(C)(C)=O + hydrogen chloride, Cl → COC(=O)CC(O)CP(C)(C)=O + chlorine, ClCl | reverse of the chlorination of a saturated carbon | 108 |
| COC(=O)CC=CP(C)(C)=O + water, O → COC(=O)CC(O)CP(C)(C)=O | reverse of the loss of water | -70 |
| COC(=O)C(Cl)C(O)CP(C)(C)=O + hydrogen chloride, Cl → COC(=O)CC(O)CP(C)(C)=O + chlorine, ClCl | reverse of the chlorination of a saturated carbon | 106 |